## Enthalpies of isomers, calculated (isolated molecules, 298.15 K)

### C10H11N3O2S (±0.3 kcal/mol)

isomer	enthalpy above the lowest of these (kcal/mol)
O=C(O)[C@H]1CSC[C@@H](C#Cc2ncn[nH]2)C1	0.7
O=C(O)[C@H]1CSC[C@H](C#Cc2ncn[nH]2)C1	0.0

### C13H16 (±0.6 kcal/mol)

isomer	enthalpy above the lowest of these (kcal/mol)
Cc1ccc(C2=CCC[C@H]2C)cc1	14.2
CC#C/C=C/C=C/C=C/C1CCC1	94.2
c1ccc2c(c1)C[C@H]1CCCC[C@@H]21	0.0

### C9H13NO2 (±0.2 kcal/mol)

isomer	enthalpy above the lowest of these (kcal/mol)
CC(=O)N/C=C\[C@H](C=O)C1CC1	0.0
CC(=O)N/C=C/[C@H](C=O)C1CC1	2.9

### C8H15BBrNO5 (±0.3 kcal/mol)

isomer	enthalpy above the lowest of these (kcal/mol)
O=C(O)N(O)[C@H]1C[C@H](Br)CC[C@@H](B(O)O)C1	1.3
O=C(O)N(O)[C@H]1C[C@@H](Br)CC[C@H](B(O)O)C1	0.4
O=C(O)N(O)[C@H]1C[C@@H](Br)CC[C@@H](B(O)O)C1	3.5
O=C(O)N(O)[C@H]1C[C@H](Br)CC[C@H](B(O)O)C1	0.0

### C8H9NO2 (±0.2 kcal/mol)

isomer	enthalpy above the lowest of these (kcal/mol)
CC(=O)[C@H]1CC[C@H](C#N)C1=O	0.0
CC(=O)[C@H]1CC[C@@H](C#N)C1=O	0.0

### C7H13Cl (±0.18 kcal/mol)

isomer	enthalpy above the lowest of these (kcal/mol)
CC(C)(C)/C=C\CCl	4.5
CC(C)(C)/C=C/CCl	0.0

### C11H13N5O3 (±0.3 kcal/mol)

isomer	enthalpy above the lowest of these (kcal/mol)
CNc1ccnc(/N=C\c2ocnc2N(O)CO)c1	6.4
CNc1ccnc(/N=C/c2ocnc2N(O)CO)c1	0.0

### C7H12S2 (±0.19 kcal/mol)

isomer	enthalpy above the lowest of these (kcal/mol)
C1CS[C@H]2SCC[C@@H]2C1	0.3
C1CS[C@H]2SCC[C@H]2C1	0.0